**Calculated bonds broken and formed (isolated molecules, 298.15 K, bond dissociation enthalpies in kJ/mol, machine-learned potential, ±1.9 kJ/mol)**

COC(=O)C1CC1=O + [H][H] (hydrogen) -> O=CC1CC1=O + CO (methanol): ΔH 40.5 kJ/mol
  broken: C-O in COC(=O)C1CC1=O 419.7, H-H in [H][H] (hydrogen) 435.4
  formed: C-H in O=CC1CC1=O 376.5, O-H in CO (methanol) 438.1